# Bond lengths and angles, calculated (isolated molecules, atoms numbered as in the SMILES, hydrogens last)

## CP(C)CC(=O)c1cnncn1

bond,length (Å)
C1-P2,1.832
P2-C3,1.839
P2-C4,1.870
C4-C5,1.488
C5=O6,1.216
C5-C7,1.509
C7:C8,1.399
C8:N9,1.326
N9:N10,1.335
N10:C11,1.328
C11:N12,1.339
N12:C7,1.323

angle,value (degrees)
C1-P2-C3,99.3
C1-P2-C4,100.4
C3-P2-C4,102.2
P2-C4-C5,113.1
C4-C5-O6,123.5
C4-C5-C7,118.2
O6-C5-C7,118.2
C5-C7-C8,120.0
C5-C7-N12,119.6
C8-C7-N12,120.4
C7-C8-N9,121.7
C8-N9-N10,118.2
N9-N10-C11,118.2
N10-C11-N12,127.0

## CP(C)CC(=O)c1nncc2ncsc12

bond,length (Å)
C1-P2,1.833
P2-C3,1.837
P2-C4,1.870
C4-C5,1.486
C5=O6,1.220
C5-C7,1.497
C7:N8,1.325
N8:N9,1.343
N9:C10,1.324
C10:C11,1.400
C11:N12,1.379
N12:C13,1.297
C13:S14,1.740
S14:C15,1.714
C15:C7,1.401
C15:C11,1.392

angle,value (degrees)
C1-P2-C3,99.4
C1-P2-C4,100.7
C3-P2-C4,102.2
P2-C4-C5,113.1
C4-C5-O6,123.4
C4-C5-C7,119.0
O6-C5-C7,117.5
C5-C7-N8,118.5
C5-C7-C15,119.8
N8-C7-C15,121.6
C7-N8-N9,121.0
N8-N9-C10,119.7
N9-C10-C11,122.7
C10-C11-N12,126.8

## CP(C)CC(=O)n1cc(OCc2cnsc2)cc1C(C)(C)CN

bond,length (Å)
C1-P2,1.836
P2-C3,1.833
P2-C4,1.869
C4-C5,1.503
C5=O6,1.212
C5-N7,1.401
N7:C8,1.405
C8:C9,1.357
C9-O10,1.357
O10-C11,1.417
C11-C12,1.502
C12:C13,1.418
C13:N14,1.321
N14:S15,1.641
S15:C16,1.695
C9:C17,1.422
C17:C18,1.368
C18-C19,1.518
C19-C20,1.533
C19-C21,1.533
C19-C22,1.544
C22-N23,1.463
C18:N7,1.416
C16:C12,1.372

angle,value (degrees)
C1-P2-C3,99.4
C1-P2-C4,102.8
C3-P2-C4,100.4
P2-C4-C5,114.8
C4-C5-O6,120.0
C4-C5-N7,117.9
O6-C5-N7,122.1
C5-N7-C8,122.1
C5-N7-C18,129.3
C8-N7-C18,108.5
N7-C8-C9,107.8
C8-C9-O10,129.8
C8-C9-C17,108.2
O10-C9-C17,121.9

## CP(C)C[C@@H](C(N)=O)c1ncnnc1O

bond,length (Å)
C1-P2,1.835
P2-C3,1.835
P2-C4,1.849
C4-C5,1.541
C5-C6,1.532
C6-N7,1.352
C6=O8,1.216
C5-C9,1.503
C9:N10,1.318
N10:C11,1.345
C11:N12,1.318
N12:N13,1.339
N13:C14,1.313
C14-O15,1.341
C14:C9,1.414

angle,value (degrees)
C1-P2-C3,99.6
C1-P2-C4,98.0
C3-P2-C4,99.3
P2-C4-C5,112.4
C4-C5-C6,108.7
C4-C5-C9,109.9
C6-C5-C9,115.4
C5-C6-N7,116.3
C5-C6-O8,120.0
N7-C6-O8,123.6
C5-C9-N10,120.5
C5-C9-C14,121.8
N10-C9-C14,117.6
C9-N10-C11,116.7